Relaxed molecules: computed positions (Å); atoms in no particular order

atom x y z
N1 1.545 -2.420 1.213
H2 -2.164 0.076 -0.271
H3 -2.160 -2.062 -1.572
H4 -1.272 0.795 2.054
H5 -2.412 0.122 -2.739
H6 -0.716 -0.486 2.911
H7 -1.271 -2.202 -0.060
H8 -0.662 0.203 -2.926
H9 2.432 1.550 -0.119
H10 -1.533 1.548 -2.184
C11 2.794 1.056 0.778
C12 -0.047 0.369 -0.254
H13 3.119 0.036 0.578
C14 -1.492 0.461 -2.265
S15 1.481 1.038 2.001
H16 -0.397 -2.034 -1.585
H17 0.806 0.151 -0.900
O18 0.802 2.354 1.932
C19 -1.281 -1.711 -1.032
H20 3.611 1.628 1.213
C21 -1.315 -0.194 -0.900
N22 -0.923 -0.155 1.976
C23 0.260 -0.141 1.153
H24 -0.134 1.457 -0.175
C25 0.925 -1.443 1.171

Bonds of each atom but hydrogen, with their lengths:
N1: C25 1.158
C11: H9 1.086, H13 1.089, S15 1.794, H20 1.088
C12: H17 1.092, C21 1.530, C23 1.528, H24 1.094
C14: H5 1.089, H8 1.092, H10 1.091, C21 1.524
S15: C11 1.794, O18 1.482, C23 1.897
O18: S15 1.482
C19: H3 1.090, H7 1.089, H16 1.092, C21 1.523
C21: H2 1.091, C12 1.530, C14 1.524, C19 1.523
N22: H4 1.015, H6 1.013, C23 1.441
C23: C12 1.528, S15 1.897, N22 1.441, C25 1.462
C25: N1 1.158, C23 1.462

Double bond: S15=O18
Triple bond: N1#C25

SMILES: CC(C)C[C@@](N)(C#N)[S@@](C)=O

Atoms in the order of the SMILES: C19, C21, C14, C12, C23, N22, C25, N1, S15, C11, O18

atom x y z
C1 -0.304 0.719 0.611
H2 -3.246 -2.444 -1.571
O3 -1.221 -1.991 -1.589
H4 -2.213 -3.310 -2.744
H5 0.314 -0.123 -1.282
H6 3.944 2.436 1.131
H7 3.114 3.151 2.516
H8 3.002 3.913 0.929
Br9 -1.674 1.834 -0.257
H10 -0.792 0.372 1.518
O11 -1.918 -1.642 0.517
C12 -2.290 -2.936 -1.731
C13 0.011 -0.460 -0.294
H14 -2.178 -3.742 -1.012
C15 -1.157 -1.407 -0.387
C16 3.042 2.958 1.447
H17 0.844 -1.015 0.145
C18 1.856 2.165 1.147
C19 0.864 1.522 0.906

Bonds of each atom but hydrogen, with their lengths:
C1: Br9 1.968, H10 1.087, C13 1.519, C19 1.448
O3: C12 1.434, C15 1.338
Br9: C1 1.968
O11: C15 1.205
C12: H2 1.087, O3 1.434, H4 1.083, H14 1.086
C13: C1 1.519, H5 1.087, C15 1.507, H17 1.093
C15: O3 1.338, O11 1.205, C13 1.507
C16: H6 1.089, H7 1.089, H8 1.087, C18 1.458
C18: C16 1.458, C19 1.206
C19: C1 1.448, C18 1.206

Double bond: O11=C15
Triple bond: C18#C19

SMILES: CC#C[C@@H](Br)CC(=O)OC

Atoms in the order of the SMILES: C16, C18, C19, C1, Br9, C13, C15, O11, O3, C12